Acidities (computed, isolated molecules, 298.15 K, from a machine-learned potential, ±0.02 eV)

**C=CC(NC(C)=O)SC=CN(C)C**

ion formed	atom	deprotonation enthalpy (eV)
C=CC([N-]C(C)=O)SC=CN(C)C	N	15.269
C=CC(NC([CH2-])=O)SC=CN(C)C	C	15.981

**C=CC(OC(C)=O)SC=CCCO**

ion formed	atom	deprotonation enthalpy (eV)
C=CC(OC([CH2-])=O)SC=CCCO	C	15.523
C=CC(OC(C)=O)SC=CCC[O-]	O	15.683

**C=CC(OC(C)=O)SC=CS(C)=O**

ion formed	atom	deprotonation enthalpy (eV)
C=CC(OC([CH2-])=O)SC=CS(C)=O	C	15.466
C=CC(OC(C)=O)SC=CS([CH2-])=O	C	15.963

**C=CC(SC=CB(O)O)c1ccc(C#N)cc1**

ion formed	atom	deprotonation enthalpy (eV)
C=CC(SC=CB([O-])O)c1ccc(C#N)cc1	O	15.131